## Bonds broken and formed, calculated (isolated molecules, 298.15 K, bond dissociation enthalpies in kcal/mol, ±0.5 kcal/mol)

CC(O)(C#N)CF + S → N#CC(O)(CF)CS + [H][H]; broken C-H in CC(O)(C#N)CF 104.4, S-H in S 90.9; formed C-S in N#CC(O)(CF)CS 76.4, H-H in [H][H] 104.1; ΔH 195.3 - 180.5 = 14.8 kcal/mol

CC(O)(C#N)CO + CCl → CC#N + CC(O)(Cl)CO; broken C-C in CC(O)(C#N)CO 113.0, C-Cl in CCl 83.6; formed C-C in CC#N 122.3, C-Cl in CC(O)(Cl)CO 85.3; ΔH 196.6 - 207.6 = -11.0 kcal/mol

CC(O)(C#N)C[N+](=O)[O-] + Cl → CC(O)(Cl)C#N + C[N+](=O)[O-]; broken C-C in CC(O)(C#N)C[N+](=O)[O-] 75.5, Cl-H in Cl 103.0; formed C-Cl in CC(O)(Cl)C#N 69.4, C-H in C[N+](=O)[O-] 101.0; ΔH 178.5 - 170.4 = 8.1 kcal/mol

CC(O)(C#N)S(C)(=O)=O + S → CS(=O)(=O)C(O)(C#N)CS + [H][H]; broken C-H in CC(O)(C#N)S(C)(=O)=O 104.1, S-H in S 90.9; formed C-S in CS(=O)(=O)C(O)(C#N)CS 76.8, H-H in [H][H] 104.1; ΔH 195.0 - 180.9 = 14.1 kcal/mol